Conformers (computed, gas phase, atoms numbered as in the SMILES, hydrogens last, machine-learned potential, ±0.1 kcal/mol):

C=C(CO/C=C\C=O)C1CC1:

conformer: shape, energy above the lowest (kcal/mol)
- 1: C1-C2-C3-O4 124°; C2-C3-O4-C5 -70°; C3-O4-C5-C6 165°; C5-C6-C7-O8 -180°; C1-C2-C9-C10 -87°, 0.00
- 2: C1-C2-C3-O4 -122°; C2-C3-O4-C5 71°; C3-O4-C5-C6 -168°; C5-C6-C7-O8 -180°; C1-C2-C9-C10 88°, 0.00
- 3: C1-C2-C3-O4 -125°; C2-C3-O4-C5 69°; C3-O4-C5-C6 -173°; C5-C6-C7-O8 180°; C1-C2-C9-C10 -19°, 0.11
- 4: C1-C2-C3-O4 2°; C2-C3-O4-C5 80°; C3-O4-C5-C6 -174°; C5-C6-C7-O8 -180°; C1-C2-C9-C10 -93°, 0.31

C=C(CO/C=C/C=O)CC(=O)O:

- 1: C1-C2-C3-O4 120°; C2-C3-O4-C5 101°; C3-O4-C5-C6 0°; C5-C6-C7-O8 178°; C1-C2-C9-C10 113°, 0.00
- 2: C1-C2-C3-O4 -123°; C2-C3-O4-C5 69°; C3-O4-C5-C6 -176°; C5-C6-C7-O8 -180°; C1-C2-C9-C10 -114°, 0.25
- 3: C1-C2-C3-O4 127°; C2-C3-O4-C5 174°; C3-O4-C5-C6 3°; C5-C6-C7-O8 -179°; C1-C2-C9-C10 -111°, 0.66
- 4: C1-C2-C3-O4 5°; C2-C3-O4-C5 83°; C3-O4-C5-C6 -4°; C5-C6-C7-O8 -2°; C1-C2-C9-C10 -110°, 0.66
- 5: C1-C2-C3-O4 -6°; C2-C3-O4-C5 178°; C3-O4-C5-C6 0°; C5-C6-C7-O8 -1°; C1-C2-C9-C10 -115°, 1.65

C=C(CO/C=C\C=O)CC(=O)O:

- 1: C1-C2-C3-O4 125°; C2-C3-O4-C5 -70°; C3-O4-C5-C6 172°; C5-C6-C7-O8 180°; C1-C2-C9-C10 116°, 0.00
- 2: C1-C2-C3-O4 134°; C2-C3-O4-C5 158°; C3-O4-C5-C6 168°; C5-C6-C7-O8 179°; C1-C2-C9-C10 123°, 0.42
- 3: C1-C2-C3-O4 -118°; C2-C3-O4-C5 79°; C3-O4-C5-C6 -164°; C5-C6-C7-O8 174°; C1-C2-C9-C10 115°, 1.10